**Computed reaction enthalpies from bond strengths (gas phase, 298.15 K, bond dissociation enthalpies in kcal/mol, from a machine-learned potential, ±0.5 kcal/mol)**

O=c1cc(CF)[nH]c(=O)[nH]1 + F -> O=c1cc(C(F)F)[nH]c(=O)[nH]1 + [H][H]: ΔH 14.4 kcal/mol
  broken: C-H in O=c1cc(CF)[nH]c(=O)[nH]1 87.4, F-H in F 136.3
  formed: C-F in O=c1cc(C(F)F)[nH]c(=O)[nH]1 105.2, H-H in [H][H] 104.1

O=c1cc(Cc2ccccc2)[nH]c(=O)[nH]1 + CCl -> C + O=c1cc(Cc2cccc(Cl)c2)[nH]c(=O)[nH]1: ΔH -4.7 kcal/mol
  broken: H-C in O=c1cc(Cc2ccccc2)[nH]c(=O)[nH]1 113.0, C-Cl in CCl 83.6
  formed: H-C in C 104.7, C-Cl in O=c1cc(Cc2cccc(Cl)c2)[nH]c(=O)[nH]1 96.6

O=c1cc([N+](=O)[O-])[nH]c(=O)[nH]1 + [H][H] -> O=c1cc[nH]c(=O)[nH]1 + O=[NH+][O-]: ΔH -11.6 kcal/mol
  broken: C-N in O=c1cc([N+](=O)[O-])[nH]c(=O)[nH]1 68.2, H-H in [H][H] 104.1
  formed: C-H in O=c1cc[nH]c(=O)[nH]1 113.5, N-H in O=[NH+][O-] 70.4